Distorted molecules, calculated positions (Å) and forces (eV/Å, ±0.009). Atoms in the order of the SMILES, hydrogens last

# CC(=O)OCC(=O)OCCc1ccccc1

Energy above the relaxed shape: 1.063 eV

atom x y z Fx Fy Fz
C1 -2.033 2.048 0.501 0.037 -0.020 0.006
C2 -2.344 0.604 0.275 0.003 0.000 0.004
O3 -2.239 -0.277 1.089 0.003 -0.004 -0.006
O4 -2.735 0.377 -0.998 -0.017 0.007 -0.005
C5 -2.885 -0.998 -1.317 0.015 0.072 -0.065
C6 -1.573 -1.751 -1.399 0.287 -0.568 0.018
O7 -1.520 -2.952 -1.395 0.029 0.178 0.040
O8 -0.529 -0.930 -1.537 -0.867 2.062 0.668
C9 0.782 -1.373 -1.566 -1.964 -7.510 -3.475
C10 1.406 -1.757 -0.310 0.693 1.038 1.738
C11 1.666 -0.457 0.403 0.351 0.000 0.916
C12 2.649 0.418 -0.063 0.011 0.013 0.000
C13 2.878 1.634 0.569 0.011 -0.004 -0.029
C14 2.125 1.991 1.685 -0.013 0.007 0.019
C15 1.148 1.125 2.159 -0.044 0.022 -0.012
C16 0.919 -0.091 1.520 0.049 0.054 -0.003
H17 -1.021 2.230 0.136 -0.019 -0.003 0.010
H18 -2.717 2.686 -0.048 -0.025 0.013 -0.025
H19 -2.066 2.263 1.563 0.000 0.000 0.005
H20 -3.513 -1.507 -0.591 0.036 -0.011 -0.011
H21 -3.355 -1.028 -2.297 0.001 -0.002 0.010
H22 1.335 -0.878 -2.284 1.028 1.771 -0.803
H23 0.633 -2.513 -2.182 0.649 2.744 1.396
H24 0.770 -2.404 0.296 -0.092 0.048 -0.192
H25 2.348 -2.288 -0.474 -0.162 0.088 -0.241
H26 3.245 0.143 -0.925 0.001 0.006 0.009
H27 3.646 2.299 0.198 -0.009 -0.009 0.006
H28 2.305 2.933 2.182 0.006 0.013 0.005
H29 0.558 1.393 3.025 0.004 0.004 0.003
H30 0.144 -0.751 1.884 0.000 -0.012 0.013

# O=P(O)(O)Oc1ccc(-c2ccccc2)cc1

Energy above the relaxed shape: 6.509 eV

atom x y z Fx Fy Fz
O1 4.224 1.305 2.040 -0.473 -3.859 1.245
P2 3.784 -0.040 2.612 -4.057 2.030 1.272
O3 4.777 -1.034 3.338 -0.559 1.025 -0.560
O4 2.556 0.225 3.833 2.577 0.244 -2.327
O5 3.026 -1.173 1.728 0.374 2.764 -1.005
C6 1.929 -0.704 0.912 -1.299 -3.816 3.908
C7 1.777 0.338 0.139 6.087 4.847 -1.147
C8 0.745 0.711 -0.608 -5.486 -2.869 -0.676
C9 -0.432 -0.067 -0.629 2.097 -5.851 4.826
C10 -1.672 0.083 -1.244 -2.621 2.413 -1.426
C11 -2.567 -0.916 -1.761 4.020 -2.994 1.834
C12 -3.645 -0.741 -2.471 -0.380 5.705 -0.539
C13 -3.933 0.754 -2.721 -8.688 -10.446 -4.745
C14 -3.248 1.686 -2.307 5.232 6.690 5.754
C15 -2.126 1.365 -1.354 -0.665 1.843 -3.207
C16 -0.448 -1.395 0.372 10.175 8.751 -2.127
C17 0.779 -1.414 1.239 -4.331 0.446 -5.268
H18 5.564 -0.571 3.095 2.002 -0.110 0.314
H19 2.577 1.188 4.011 -0.034 -0.762 -0.172
H20 2.654 1.065 0.029 -0.910 -1.254 0.303
H21 0.656 1.487 -1.260 0.809 2.440 -1.390
H22 -2.187 -1.942 -1.629 -0.265 0.278 0.040
H23 -4.173 -1.519 -2.902 -1.168 -1.077 -0.686
H24 -4.997 0.741 -3.282 2.623 1.104 0.989
H25 -3.566 2.749 -2.325 0.367 -0.827 -0.410
H26 -1.487 2.226 -1.137 -0.237 -0.392 0.544
H27 -1.329 -1.694 0.558 -6.037 -3.037 1.556
H28 0.721 -2.317 1.647 0.846 -3.286 3.098

# CC(C)[C@H](CO)CC1CC1

Energy above the relaxed shape: 1.638 eV

atom x y z Fx Fy Fz
C1 1.489 -1.845 1.319 -0.646 -2.542 4.626
C2 0.365 -1.729 0.412 -3.851 0.014 0.429
C3 -0.755 -2.817 0.792 1.631 1.722 -0.883
C4 -0.319 -0.291 0.415 1.785 -1.319 -0.842
C5 -1.584 -0.206 -0.407 -0.883 -1.944 0.268
O6 -1.365 -0.597 -1.796 3.674 -0.286 3.402
C7 0.748 0.708 -0.040 2.383 -1.994 -0.022
C8 0.361 2.067 -0.051 -2.248 5.043 0.458
C9 -0.324 2.723 -1.246 -0.111 2.268 2.894
C10 1.006 3.213 -0.875 1.927 -5.199 -1.424
H11 1.151 -1.755 2.474 0.707 0.311 -2.427
H12 2.297 -1.239 1.132 1.694 1.596 -0.302
H13 1.893 -2.883 1.341 -0.251 0.473 -0.345
H14 0.711 -1.979 -0.551 0.174 -0.008 -1.476
H15 -1.523 -2.803 0.041 -0.235 -0.302 -0.324
H16 -0.256 -3.765 0.831 -0.070 -0.631 0.182
H17 -1.194 -2.535 1.728 -0.154 -0.097 0.664
H18 -0.581 -0.093 1.452 -0.175 0.176 0.174
H19 -1.936 0.808 -0.298 -0.453 0.269 -0.366
H20 -2.326 -0.948 0.078 0.798 1.360 -0.844
H21 -2.102 -0.440 -2.280 -3.465 0.801 -1.996
H22 1.666 0.624 0.649 -1.213 -0.120 -1.089
H23 1.071 0.496 -1.085 0.009 -0.476 0.646
H24 -0.094 2.461 0.867 0.385 -0.281 -0.055
H25 -1.086 3.491 -1.110 -0.231 -0.707 0.005
H26 -0.347 2.145 -2.050 -0.512 -2.182 -3.486
H27 1.143 4.094 -0.440 0.342 3.498 1.765
H28 1.895 2.846 -1.453 -1.009 0.561 0.370

# BrCOCOCCc1ccccc1

Energy above the relaxed shape: 1.755 eV

atom x y z Fx Fy Fz
Br1 -2.239 2.607 1.653 -0.079 0.418 0.175
C2 -1.244 1.929 0.150 -0.310 -1.172 -2.207
O3 -0.077 2.645 -0.230 -0.884 -0.444 1.924
C4 0.879 2.528 0.796 3.055 -1.567 -2.229
O5 1.314 1.156 0.961 -1.811 1.608 0.415
C6 1.942 0.630 -0.156 3.493 2.291 -0.770
C7 1.924 -0.813 0.023 -1.133 -2.837 -5.655
C8 0.501 -1.344 -0.266 1.603 0.429 4.845
C9 -0.209 -1.624 0.906 -1.081 0.258 2.037
C10 -1.597 -1.888 0.830 2.237 0.298 -2.765
C11 -2.141 -1.942 -0.462 -3.201 -1.454 1.006
C12 -1.397 -1.743 -1.595 -2.257 -0.315 0.923
C13 -0.132 -1.396 -1.443 4.524 0.933 -3.950
H14 -1.051 0.864 0.433 0.158 1.051 -0.313
H15 -1.899 1.948 -0.769 0.556 0.103 1.269
H16 1.791 3.058 0.419 -0.949 0.103 0.396
H17 0.616 2.804 1.773 -0.924 0.716 1.003
H18 1.582 1.031 -1.190 0.264 -0.865 1.912
H19 3.078 0.941 -0.033 -1.790 -0.217 -0.736
H20 2.336 -1.191 0.890 0.475 -0.332 2.068
H21 2.532 -1.317 -0.817 -0.358 0.982 1.041
H22 0.253 -1.521 1.965 -0.577 -0.250 -2.123
H23 -2.183 -2.106 1.642 -1.154 -0.338 1.865
H24 -3.241 -2.298 -0.577 1.970 0.867 0.245
H25 -1.851 -1.834 -2.525 -0.607 -0.127 -1.537
H26 0.544 -1.216 -2.354 -1.221 -0.137 1.159

# COc1ccc(COOC(C)=O)cc1

Energy above the relaxed shape: 6.489 eV

atom x y z Fx Fy Fz
C1 -1.522 -2.526 -2.892 3.720 -0.099 -3.711
O2 -2.084 -1.706 -2.027 -1.565 2.143 5.207
C3 -1.341 -0.776 -1.290 0.074 0.678 -3.351
C4 -0.160 -0.270 -1.758 2.345 -0.788 0.090
C5 0.523 0.861 -1.147 6.496 -5.106 -6.866
C6 0.109 1.512 -0.199 -10.733 1.596 8.127
C7 0.535 2.613 0.614 3.454 4.559 -7.322
O8 0.888 2.560 1.840 0.195 -2.516 6.495
O9 1.608 1.207 2.014 0.147 1.775 0.126
C10 0.942 0.223 2.794 14.230 0.332 -7.480
C11 2.022 -0.862 2.627 -0.171 -0.008 8.905
O12 -0.081 0.260 3.111 -13.362 0.064 5.245
C13 -1.368 1.022 0.189 4.057 6.461 3.690
C14 -1.990 0.063 -0.369 -3.817 -4.439 -0.860
H15 -1.186 -1.803 -3.749 -0.673 -1.801 0.356
H16 -0.516 -2.988 -2.619 -1.306 0.262 0.321
H17 -2.241 -3.305 -3.169 0.318 0.375 -0.188
H18 0.508 -0.862 -2.389 -0.618 0.231 -0.244
H19 1.665 1.018 -1.349 -2.039 -0.297 -0.512
H20 1.607 2.786 0.016 -1.979 0.631 0.603
H21 -0.102 3.639 0.512 1.258 -2.489 0.118
H22 3.131 -0.588 2.997 -2.885 -0.492 -0.799
H23 2.044 -1.451 1.847 -0.136 -2.020 -4.705
H24 1.468 -1.670 3.433 2.124 1.806 -1.595
H25 -1.815 1.639 1.057 0.483 -1.126 -1.619
H26 -3.007 -0.232 -0.077 0.384 0.269 -0.033

# CC(C)[C@H]1CC[C@H](c2cccs2)C1

Energy above the relaxed shape: 5.796 eV

atom x y z Fx Fy Fz
C1 -0.937 -2.444 -1.661 -6.131 -2.714 -0.430
C2 -0.182 -1.294 -2.089 -2.580 -0.928 -6.709
C3 0.909 -1.704 -3.041 -1.389 -5.340 -0.345
C4 0.195 -0.440 -1.113 3.488 3.643 8.755
C5 0.968 0.857 -1.320 0.990 -1.453 -7.373
C6 0.975 1.689 -0.188 0.720 -1.604 5.488
C7 -0.319 1.233 0.709 -0.698 3.661 -3.577
C8 -0.194 1.190 2.191 -4.040 5.547 -4.845
C9 -0.820 2.137 2.991 6.253 -8.492 4.867
C10 -0.335 1.552 4.400 -3.930 3.638 -1.508
C11 0.407 0.423 4.265 -0.363 0.567 6.914
S12 0.681 0.041 2.751 3.772 -5.378 -1.132
C13 -0.864 0.068 -0.100 0.291 4.297 -4.456
H14 -1.965 -2.195 -1.107 2.157 -0.058 -1.033
H15 -0.484 -3.087 -0.987 1.449 -1.188 1.365
H16 -1.386 -3.192 -2.505 1.465 2.023 1.459
H17 -0.925 -0.682 -2.652 0.228 -0.276 -0.424
H18 1.280 -0.969 -3.626 2.034 2.583 -1.004
H19 1.563 -2.403 -2.465 0.445 1.170 -0.551
H20 0.581 -2.463 -3.918 -0.129 1.508 2.051
H21 0.879 -0.958 -0.362 -0.271 -0.179 -0.701
H22 1.986 0.697 -1.915 -1.554 0.107 1.819
H23 0.454 1.359 -2.159 -0.416 0.164 0.080
H24 1.806 1.310 0.447 0.008 0.677 -0.133
H25 1.102 2.726 -0.322 -0.114 1.116 -0.192
H26 -1.030 2.104 0.405 0.859 -1.274 1.239
H27 -1.338 2.919 2.755 -2.941 4.255 -1.232
H28 -0.918 2.037 5.256 1.674 -1.209 -0.655
H29 0.715 -0.143 5.209 -0.200 0.642 -1.878
H30 -1.815 0.424 -0.611 1.180 -0.072 -0.173
H31 -1.266 -0.599 0.442 -2.256 -5.434 4.314